# Proton affinities (computed, isolated molecules, 298.15 K, ±0.4 kcal/mol)

## O=C(CCO)C1CC1

ion formed: atom, proton affinity (kcal/mol)
OCCC(=[OH+])C1CC1: O, 212.5

## O=C(CCl)C1CC1

[OH+]=C(CCl)C1CC1: O, 201.8

## O=C(CF)C1CC1

[OH+]=C(CF)C1CC1: O, 200.1

## O=C([SiH3])C1CC1

[OH+]=C([SiH3])C1CC1: O, 203.2